Computed tautomeric equilibria (isolated molecules, 298.15 K, ±0.013 to 0.03 eV):

tautomer A: tautomer B, ΔH (A to B) (eV), ΔG (A to B) (eV)
- Brc1cccc(Cc2ccccc2)n1: BrC1=CC=CC(=Cc2ccccc2)N1, 0.837, 0.825
- CC(=O)OCC(C)CN(C)C: C=C(O)OCC(C)CN(C)C, 1.021, 1.091
- C=CCC=CC(=O)CC(N)=O: C=CCC=CC(O)=CC(=N)O, 0.616, 0.635
- C=CCC=CC(=O)CC(N)=O: C=CC=CCC(O)=CC(N)=O, -0.156, -0.157
- C=CCC=CC(=O)CC(N)=O: C=CCC=CC(O)=CC(N)=O, -0.088, -0.108
- C=CCC=CC(=O)CC(N)=O: C=CCC=CC(=O)C=C(N)O, 0.143, 0.161
- Nc1cccc(CC[N+](=O)[O-])c1: Nc1cccc(CC=[N+]([O-])O)c1, 0.525, 0.514
- OCCNNc1scc(O)c1CNO: O=C1CSC(=NNCCO)C1CNO, -0.250, -0.368
- OCCNNc1scc(O)c1CNO: O=C1CSC(NNCCO)=C1CNO, -0.238, -0.311
- OCCNNc1scc(O)c1CNO: OCCNN=C1SC=C(O)C1CNO, 0.179, 0.086
- OCCNNc1scc(O)c1CNO: OCCNN=C1SCC(O)=C1CNO, -0.291, -0.393
- O=C1C=CC=CC1Cl: Oc1ccccc1Cl, -1.046, -1.009
- O=C1C=CC=CC1Cl: O=C1CC=CC=C1Cl, -0.140, -0.146
- CCC(N)C(=O)OCC(N)=O: CCC(N)C(=O)OC=C(N)O, 1.077, 1.027
- CCC(N)C(=O)OCC(N)=O: CC=C(N)C(O)OCC(N)=O, 0.843, 0.833
- CCC(N)C(=O)OCC(N)=O: CCC(N)=C(O)OCC(N)=O, 0.989, 0.982
- CCC(N)C(=O)OCC(N)=O: CCC(=N)C(O)OC=C(N)O, 1.810, 1.814
- N#CCCC=N: N#CCC=CN, 0.089, 0.083
- CC(=O)CSSCCCl: CC(O)=CSSCCCl, 0.226, 0.259
- CC(=O)CSSCCCl: C=C(O)CSSCCCl, 0.456, 0.513
- CS(=O)C=CC=CN: CS(=O)C=CCC=N, 0.222, 0.210
- COOC1CCCC(C(N)=O)C1: COOC1CCCC(=C(N)O)C1, 1.037, 1.049
- COOC1CCCC(C(N)=O)C1: COOC1CCCC(C(=N)O)C1, 0.525, 0.556
- CC(=O)Nc1cccc(C(=O)CC(N)=O)c1: C=C(O)Nc1cccc(C(=O)C=C(N)O)c1, 1.224, 1.279
- CC(=O)Nc1cccc(C(=O)CC(N)=O)c1: C=C(O)Nc1cccc(C(=O)CC(N)=O)c1, 1.080, 1.101
- CC(=O)Nc1cccc(C(=O)CC(N)=O)c1: CC(O)=Nc1cccc(C(O)=CC(=N)O)c1, 1.152, 1.203
- CC(=O)Nc1cccc(C(=O)CC(N)=O)c1: CC(O)=Nc1cccc(C(=O)CC(N)=O)c1, 0.393, 0.434